Bonds broken and formed, calculated (gas phase, 298.15 K, bond dissociation enthalpies in kJ/mol, machine-learned potential, ±2 kJ/mol):

Cc1nc(CP(C)C)ns1 + Cl -> CP(C)Cc1nsc(CCl)n1 + [H][H]: ΔH 83.9 kJ/mol
  broken: C-H in Cc1nc(CP(C)C)ns1 379.5, Cl-H in Cl 431.1
  formed: C-Cl in CP(C)Cc1nsc(CCl)n1 291.3, H-H in [H][H] 435.4

CC(C)(C)CC(=O)Nc1cccc(O)c1 + O -> CC(C)(C)CC(=O)O + Nc1cccc(O)c1: ΔH 10.9 kJ/mol
  broken: C-N in CC(C)(C)CC(=O)Nc1cccc(O)c1 348.9, O-H in O 496.4
  formed: C-O in CC(C)(C)CC(=O)O 454.1, N-H in Nc1cccc(O)c1 380.3